Computed dissociation curves (gas phase, molecules kept rigid in the shapes that they have in contact, zero with the same shapes far apart, machine-learned potential, ±0.004 eV)

methanol, CO and pyridine, c1ccncc1, H···N:

distance (Å)  energy (eV)
1.52          -0.099
1.72          -0.281
1.92          -0.320
2.12          -0.300
2.32          -0.260
2.62          -0.196
2.92          -0.144
3.42          -0.086
3.92          -0.054
4.92          -0.024
5.92          -0.012
7.92          -0.005

FC(F)C=S and ethanol, CCO, C···O:

distance (Å)  energy (eV)
2.79          -0.080
2.99          -0.174
3.19          -0.195
3.39          -0.183
3.59          -0.160
3.89          -0.122
4.19          -0.091
4.69          -0.055
5.19          -0.034
6.19          -0.015
7.19          -0.008
9.19          -0.003

OC1=CC1 and uracil, O=c1cc[nH]c(=O)[nH]1, H···O:

distance (Å)  energy (eV)
1.38          -0.160
1.58          -0.454
1.78          -0.517
1.98          -0.483
2.18          -0.414
2.48          -0.303
2.78          -0.213
3.28          -0.116
3.78          -0.064
4.78          -0.021
5.78          -0.008
7.78          -0.002

F[C@@H]1CS1 and benzene, c1ccccc1, S···C:

distance (Å)  energy (eV)
3.43          -0.093
3.63          -0.164
3.83          -0.181
4.03          -0.171
4.23          -0.152
4.53          -0.119
4.83          -0.090
5.33          -0.056
5.83          -0.036
6.83          -0.016
7.83          -0.009
9.83          -0.003

hydrogen sulfide, S and dimethyl sulfoxide, CS(C)=O, S···O:

distance (Å)  energy (eV)
2.96          -0.118
3.16          -0.216
3.36          -0.238
3.56          -0.225
3.76          -0.199
4.06          -0.155
4.36          -0.116
4.86          -0.071
5.36          -0.043
6.36          -0.018
7.36          -0.008
9.36          -0.003

ethane, CC and acetone, CC(C)=O, C···C:

distance (Å)  energy (eV)
3.06          -0.032
3.26          -0.081
3.46          -0.092
3.66          -0.086
3.86          -0.073
4.16          -0.054
4.46          -0.039
4.96          -0.022
5.46          -0.012
6.46          -0.005
7.46          -0.002
9.46          -0.001